**Conformers, calculated (isolated molecules, atoms numbered as in the SMILES, hydrogens last, ±0.1 kcal/mol)**

COCC(OC)(OC)[Si](C)(C)C

conformer: shape | relative energy (kcal/mol)
- 1: C1-O2-C3-C4 179°; O2-C3-C4-O5 -164°; C3-C4-O5-C6 -55°; C3-C4-O7-C8 -179°; C3-C4-Si9-C10 -40° | 0.00
- 2: C1-O2-C3-C4 83°; O2-C3-C4-O5 -73°; C3-C4-O5-C6 -58°; C3-C4-O7-C8 174°; C3-C4-Si9-C10 -73° | 1.73
- 3: C1-O2-C3-C4 -94°; O2-C3-C4-O5 47°; C3-C4-O5-C6 179°; C3-C4-O7-C8 56°; C3-C4-Si9-C10 44° | 2.10
- 4: C1-O2-C3-C4 178°; O2-C3-C4-O5 73°; C3-C4-O5-C6 -59°; C3-C4-O7-C8 -179°; C3-C4-Si9-C10 77° | 2.76

COCC(OC)(OC)c1ccc(C(F)(F)F)cc1

- 1: C1-O2-C3-C4 -175°; O2-C3-C4-O5 -175°; C3-C4-O5-C6 176°; C3-C4-O7-C8 -51°; C3-C4-C9-C10 77° | 0.00
- 2: C1-O2-C3-C4 -107°; O2-C3-C4-O5 -175°; C3-C4-O5-C6 176°; C3-C4-O7-C8 -50°; C3-C4-C9-C10 77° | 0.69
- 3: C1-O2-C3-C4 -85°; O2-C3-C4-O5 69°; C3-C4-O5-C6 61°; C3-C4-O7-C8 -180°; C3-C4-C9-C10 108° | 1.56
- 4: C1-O2-C3-C4 -94°; O2-C3-C4-O5 -69°; C3-C4-O5-C6 60°; C3-C4-O7-C8 -178°; C3-C4-C9-C10 101° | 1.68
- 5: C1-O2-C3-C4 -178°; O2-C3-C4-O5 -68°; C3-C4-O5-C6 63°; C3-C4-O7-C8 -178°; C3-C4-C9-C10 101° | 2.28

COCC(OC)(OC)c1ccc(Cl)cc1

- 1: C1-O2-C3-C4 -175°; O2-C3-C4-O5 -175°; C3-C4-O5-C6 176°; C3-C4-O7-C8 -51°; C3-C4-C9-C10 -100° | 0.00
- 2: C1-O2-C3-C4 -107°; O2-C3-C4-O5 -54°; C3-C4-O5-C6 -50°; C3-C4-O7-C8 175°; C3-C4-C9-C10 77° | 0.59
- 3: C1-O2-C3-C4 -94°; O2-C3-C4-O5 55°; C3-C4-O5-C6 -178°; C3-C4-O7-C8 60°; C3-C4-C9-C10 101° | 1.49
- 4: C1-O2-C3-C4 84°; O2-C3-C4-O5 170°; C3-C4-O5-C6 -180°; C3-C4-O7-C8 -61°; C3-C4-C9-C10 68° | 1.53
- 5: C1-O2-C3-C4 179°; O2-C3-C4-O5 66°; C3-C4-O5-C6 177°; C3-C4-O7-C8 -60°; C3-C4-C9-C10 -100° | 1.78